Geometry of N#CC[C@H](N)C(=O)NCc1ccc([N+](=O)[O-])cc1, C11H12N4O3 (computed, gas phase, Å, at the energy minimum)

30
N#CC[C@H](N)C(=O)NCc1ccc([N+](=O)[O-])cc1 C11H12N4O3
N -2.2167 -0.6328 2.3368
C -2.7304 0.3129 1.9129
C -3.3346 1.4704 1.2541
C -2.8502 1.5336 -0.2048
N -3.1347 0.3512 -1.0010
C -1.3519 1.8600 -0.1917
O -0.8931 2.6365 0.6311
N -0.6282 1.2375 -1.1403
C 0.8108 1.3541 -1.2021
C 1.5192 0.1355 -0.6600
C 1.0918 -0.4623 0.5270
C 1.7520 -1.5702 1.0372
C 2.8472 -2.0656 0.3448
N 3.5517 -3.2394 0.8755
O 3.1261 -3.7374 1.9066
O 4.5218 -3.6476 0.2527
C 3.2983 -1.4951 -0.8336
C 2.6206 -0.3897 -1.3319
H -4.4185 1.3739 1.2892
H -3.0347 2.3743 1.7796
H -3.3404 2.3857 -0.6775
H -2.9432 -0.4936 -0.4736
H -4.1051 0.3234 -1.2789
H -1.1255 0.5838 -1.7244
H 1.1180 1.5321 -2.2319
H 1.0745 2.2310 -0.6113
H 0.2387 -0.0664 1.0609
H 1.4322 -2.0449 1.9512
H 4.1512 -1.9167 -1.3409
H 2.9531 0.0655 -2.2555

Rotational constants (GHz): 0.824, 0.206, 0.178